# Enthalpies of homolysis of CCc1ccnc(O)n1, computed (isolated molecules, 298.15 K, from a machine-learned potential, ±2 kJ/mol)

bond: radicals formed; enthalpy of homolysis (kJ/mol)
C-C: [CH3] + [CH2]c1ccnc(O)n1; 336
C-C: [CH2]C + Oc1n[c]ccn1; 418
C-O: CCc1ccn[c]n1 + [OH]; 493
C-H: [CH2]Cc1ccnc(O)n1 + [H]; 427
C-H: C[CH]c1ccnc(O)n1 + [H]; 369
C-H: CCc1[c]cnc(O)n1 + [H]; 484
C-H: CCc1c[c]nc(O)n1 + [H]; 448
O-H: CCc1ccnc([O])n1 + [H]; 433